Conformers of C[Si](C)(C)O/C=C/c1ccncc1 (calculated, gas phase, atoms numbered as in the SMILES, hydrogens last, ±0.1 kcal/mol)

{"conformer": "1", "shape": "C1-Si2-O5-C6 -61°; Si2-O5-C6-C7 176°; C6-C7-C8-C9 -15°", "relative_energy_kcal_per_mol": 0.00}
{"conformer": "2", "shape": "C1-Si2-O5-C6 -65°; Si2-O5-C6-C7 160°; C6-C7-C8-C9 -19°", "relative_energy_kcal_per_mol": 0.07}
{"conformer": "3", "shape": "C1-Si2-O5-C6 -73°; Si2-O5-C6-C7 164°; C6-C7-C8-C9 167°", "relative_energy_kcal_per_mol": 0.07}
{"conformer": "4", "shape": "C1-Si2-O5-C6 178°; Si2-O5-C6-C7 2°; C6-C7-C8-C9 -163°", "relative_energy_kcal_per_mol": 0.15}